## Molecules heated until they break, 1.5 ps at each temperature, calculated

| SMILES | first breaks at (K) | bonds broken | pieces |
| --- | --- | --- | --- |
| Pc1cc2ccc3c(P)cc(P)c4ccc(c1)c2c34 | 3200 | C–P | C16H11P2 and H2P |
| CNN=NC1CCC1c1ccccc1 | 2500 | C–N and N–N | C10H11, CH4N and N2 (nitrogen) |
| FC(F)(F)c1cc2ccc3ccc(OOC4CC4)c4ccc(c1)c2c34 | 1000 | C–C and O–O | C17H8F3O and C3H5O |
| BrSN=N[SiH](N=NSBr)N=NSBr | 1000 | Br–S, 3 N–S and 3 N–Si | SiHS2Br2, 3 N2 and SBr |
| NC(=O)S(=O)(=O)C#CC(=O)O | 3200 | C–C, 2 C–S, N–H and O–H | CHNO, C2H2, SO2 and CO2 (carbon dioxide) |
| CC(C)(c1ccc(C(=O)O)cc1)C1CC(C(C)(C)c2ccc(C(=O)O)cc2)C1C(C)(C)c1ccc(C(=O)O)cc1 | 3200 | 3 C–C | C32H32O6 and 2 CH3 |
| c1c(C2CCCCC2)cc(C2CCCCC2)cc1C1CCCCC1 | 4000 | 5 C–C and C–H | C16H20, C4H8 and 2 C2H4 |
| O=CSC(BOOC(F)(F)Br)C=O | 2500 | B–C and O–O | C3H3O2S, CBrF2O and BHO |

---

SMILES	first breaks at (K)	bonds broken	pieces
CN[SiH]1O[Si](NC)(NC)O[Si](NC)(NC)O1	none up to 4000	none	C5H21N5O3Si3
C=COOCc1ccccc1	4000	C=C, C–H, C–O and O–O	C7H7, CH2O, CO (carbon monoxide) and H
N#CC(=O)C12C3C4C5C3C1(C(=O)C#N)C5(C(=O)C#N)C42	3200	4 C–C	C13H5N2O3 and CN
CC(C)(C)SS[SiH2][SiH](SSC(C)(C)C)SSC(C)(C)C	2500	C–S	C8H21S6Si2 and C4H9
C=COOC(C)(C)C12CC3CC(C=C)(CC(NNC(=O)NF)(C3)C1)C2	1800	2 C–C and O–O	C13H19FN3O, C3H6O and C2H3O
c1ccc(SC23CC4CC(C2)CC(Sc2ccccc2)(C4)C3)cc1	4000	3 C–C, C–H and 2 C–S	C10H13S, C6H5S, C6H5 and H
BC#Cc1sc(C#CB)c(C#CB)c1C#CB	none up to 4000	none	C12H8B4S
NC(=O)C12CC3CC(C(N)=O)(C1)CC(C(N)=O)(C3)C2	4000	5 C–C and C–N	C9H13N2O2, C3H4, H2N and CO (carbon monoxide)
O=C(OS)[PH]1=N[PH2]=NP(C(=O)OS)(C(=O)OS)=N1	1800	2 C–P and 2 O–S	CH4N3O2P3S, 2 CO2 and 2 HS
O=[N+]([O-])c1cc2ccc3ccc([N+](=O)[O-])c4ccc(c1)c2c34	4000	C–N	C16H8NO2 and NO2
BC1CCC1B	4000	B–C, B–H, C–C and 4 C–H	C4H7B and BH3
O=C(OP)[PH]1=NP(C(=O)OP)(C(=O)OP)=NP(C(=O)OP)(C(=O)OP)=N1	2500	C–P and O–P	C4H9N3O8P7, CO2 (carbon dioxide) and H2P
O=C(NNO)NC(=O)C1COC(C(=O)NC(=O)NNO)COC(C(=O)NC(=O)NNO)CO1	3200	3 C–C, C–H, 3 C–N, C–O, 2 N–H, N–N and N–O	C7H12N3O5, 3 CHNO, H2NO, H2O, 2 CO and 3 other small pieces
ClC12CC3CC(Cl)(C1)CC(Cl)(C3)C2	4000	2 C–C, C–Cl and C–H	C10H12Cl3 and H
N/C=C/[SiH2]N[SiH2]/C=C/N	4000	C–N and C–Si	C2H9N2Si2, C2H2 and H2N
ONSNNSSC12CC3CC(Cl)(CC(CC(F)(F)NO)(C3)C1)C2	1800	N–S	C12H17ClF2NOS2 and H4N3SO
O=[N+]([O-])C1C([N+](=O)[O-])C([N+](=O)[O-])C1[N+](=O)[O-]	2500	2 C–N	C4H4N2O4 and 2 NO2
NNC12CC3(NN)CC(NN)(C1)CC(NN)(C2)C3	2500	N–N	C10H22N7 and H2N
[SiH3]C#CCC12CC(CC#C[SiH3])(C1)C2	4000	3 C–C, C–H and 3 Si–H	C8H12Si, C3H2Si and H2 (hydrogen)
COC=Cc1cc(C(=O)C(=O)C2CC2)c2ccc3ccc(C=O)c4ccc1c2c34	4000	4 C–C, C–H and C–O	C19H9O2, C3H5, CH3, 2 CO (carbon monoxide) and H

---

SMILES	first breaks at (K)	bonds broken	pieces
CC(C)(SO)N1B(C=O)N(C(=O)N/N=N/c2ccccc2)B(P)N(C2CC2)B1SS[SiH2]C(=O)OC(=O)O	2500	2 C–N, C–S and N–N	C9H17B3N3O5PS2Si, C6H5, CHNO, HSO and N2 (nitrogen)
Oc1c(O)c(O)c2c(O)c(O)c(O)c(O)c2c1O	none up to 4000	none	C10H8O8
N#C/C=C/Oc1c(CNC(=O)O)c(NNN=[N+]=[N-])cc2cccc(BO)c12	1000	N=N and N–N	C15H13BN3O4, HN2 and N2
CC(C)(PC1CC1)S(=O)(=O)C#CBC(=O)NBr	3200	B–C, C–H, C–N and 2 C–S	C6H11P, C2H2B, SO2, HNBr and CO

---

SMILES                                                                                                                                  first breaks at (K)  bonds broken                        pieces
N#CC12CC3(C#N)CC(C#N)(C1)CC(C#N)(C2)C3                                                                                                  none up to 4000      none                                C14H12N4
O=C(O)c1ccc(SOC23C4C5(OSc6ccc(C(=O)O)cc6)C2(OSc2ccc(C(=O)O)cc2)C2C3(OSc3ccc(C(=O)O)cc3)C4(OSc3ccc(C(=O)O)cc3)C25OSc2ccc(C(=O)O)cc2)cc1  3200                 8 C–C, O–H and 5 O–S                C19H12O7S2, 4 C7H5O2S and 3 CO
O=C(N=NC12CC3CC(C1)CC(N=NC(=O)OCl)(C3)C2)OCl                                                                                            1800                 Cl–O, C–C and 2 C–N                 C11H14ClN2O2, CO2 (carbon dioxide), N2 (nitrogen) and Cl
N[SiH]1O[SiH](N)O[Si](N)(N)O1                                                                                                           none up to 4000      none                                Si3H10N4O3
O=C(NC(F)(F)[SiH3])C(F)(F)C12CC(C(F)(F)C(=O)NC(F)(F)[SiH3])(C1)C2                                                                       4000                 4 C–C, C–F, 2 C–N, 2 C–Si and Si–H  C7H6F4, CHF2N, SiH3F, CHFN, H2Si and 3 other small pieces
CC(C)(C)NC12c3ccccc3C(c3ccccc31)c1cc(C(F)(F)F)ccc12                                                                                     4000                 C–C, 2 C–H and C–N                  C21H11F3, C3H6N, CH3 and 2 H
CC(C)(NC(=O)S(=O)(=O)F)C(=O)OCl                                                                                                         2500                 C–S and N–H                         C5H6ClNO3 and HSO2F
O[SiH2]C1COCCOC([SiH2]O)CO1                                                                                                             4000                 C–C, C–H, 3 C–O, C–Si and Si–H      CH4O2Si, C2H4 (ethylene), C2H3O, CH2O, SiH2O and H
PC12C3C4C1C1(P)C4(P)C3(P)C21P                                                                                                           3200                 5 C–C                               C6H9P3 and C2H4P2
O=Cc1ccc(C2COCCOC(c3ccc(C=O)cc3)CO2)cc1                                                                                                 3200                 C–C, C–H and 3 C–O                  C9H8O2, C8H6O2, C2H4 and CH2O
C=CNNC(=O)[SiH2]NNSC(=O)C=C                                                                                                             2500                 C–C and C–S                         C3H9N4OSSi, C2H3 and CO
CC(C)(BNO)[SiH2][SiH2][SiH]([SiH2]C(C)(C)BNO)[SiH2]C(C)(C)BNO                                                                           3200                 2 C–Si and 2 N–O                    C6H25B2N2Si5, C3H9BNO and 2 HO
O=CN=N[Si](N=NC=O)(N=NC=O)[Si](N=NC=O)(N=NC=O)N=NC=O                                                                                    1000                 C–N and N–Si                        C6H6N10O6Si2 and N2 (nitrogen)
O=C(OOOS)[Si](C(=O)OOOS)(C(=O)OOOS)C(=O)OOOS                                                                                            1000                 4 O–O                               C4O12Si and 4 HSO
O=C(/C=C/F)NNC1COCCOCCO1                                                                                                                3200                 C–H and 2 C–O                       C7H12FN2O3 and C2H3O
O=CC12CC(N=NC3C(N=NC45CC(C=O)(C4)C5)C(N=NC45CC(C=O)(C4)C5)C3N=NC34CC(C=O)(C3)C4)(C1)C2                                                  2500                 6 C–C, C–H and 2 C–N                C22H25N6O3, C5H6, CO (carbon monoxide), N2 and H
BSC(=O)c1ccc(C2CC(c3ccc(C(=O)SB)cc3)CC(c3ccc(C(=O)SB)cc3)C2)cc1                                                                         4000                 B–H, B–S, 2 C–C and 2 C–S           C25H24BOS, BH2S, BHS and 2 CO
C=CBS(=O)(=O)S/C=C/C#N                                                                                                                  4000                 B–H, B–S, O=S and S–S               C2H3BO, C3H2NS, SO and H
N[SiH](Br)[SiH2]C1CC1                                                                                                                   none up to 4000      none                                C3H10BrNSi2
[N-]=[N+]=NC(F)(F)Pc1ccc(C2CCCC(c3ccc(PC(F)(F)N=[N+]=[N-])cc3)C2)cc1                                                                    3200                 2 C–P and 2 N=N                     C20H20F4N2P2 and 2 N2 (nitrogen)